Calculated geometry and vibrations (gas phase, Å, at the energy minimum):

O=C1OC[C@@H]([C@@H]2CO2)[C@H]1OC(F)(F)F, C7H7F3O4

Frequencies (harmonic, cm-1): 16, 53, 59, 80, 139, 168, 198, 236, 283, 319, 370, 450, 479, 495, 546, 591, 631, 674, 684, 731, 773, 785, 877, 894, 916, 925, 973, 1011, 1041, 1094, 1113, 1127, 1157, 1173, 1183, 1194, 1210, 1243, 1264, 1279, 1294, 1317, 1327, 1381, 1398, 1428, 1452, 1536, 1544, 1876, 3075, 3078, 3096, 3124, 3152, 3162, 3221
Zero-point energy: 92.8 kcal/mol
Entropy at 298.15 K (vibrations below 60 cm^-1 counted as 60): 462.4 J/(mol K)
Rotational constants (GHz): 1.128, 0.492, 0.416

21
C7H7F3O4
C -0.040 -1.893 0.651
H -1.815 0.213 0.685
H 1.853 -1.551 -1.167
C 1.592 0.025 0.362
O 2.683 -0.839 0.663
O -0.603 1.506 -0.392
C 2.297 -0.676 -0.710
C -1.088 -0.778 -1.058
H 0.186 -0.168 1.947
F -1.143 3.566 -0.707
H 1.809 1.076 0.500
O -0.624 -1.983 -0.666
F -2.730 2.106 -0.666
F -1.730 2.641 1.150
H 0.862 -2.498 0.662
O -1.560 -0.560 -2.129
H 3.003 -0.128 -1.318
C 0.244 -0.413 0.888
C -0.897 0.206 0.095
C -1.545 2.438 -0.162
H -0.753 -2.288 1.373

O=C1OC[C@@H]([C@H]2CO2)[C@@H]1OC(F)(F)F, C7H7F3O4

Frequencies (harmonic, cm-1): 24, 49, 62, 81, 144, 161, 178, 227, 258, 292, 391, 425, 451, 519, 577, 600, 613, 633, 676, 686, 730, 809, 885, 907, 916, 944, 983, 1025, 1069, 1099, 1128, 1145, 1165, 1173, 1181, 1194, 1211, 1237, 1264, 1282, 1294, 1324, 1328, 1372, 1413, 1435, 1454, 1530, 1544, 1877, 3059, 3072, 3076, 3117, 3144, 3147, 3213
Zero-point energy: 92.6 kcal/mol
Entropy at 298.15 K (vibrations below 60 cm^-1 counted as 60): 465.1 J/(mol K)
Rotational constants (GHz): 0.941, 0.568, 0.396

21
C7H7F3O4
C -1.717 -0.903 0.039
O -2.333 0.042 0.934
H 0.103 -1.314 1.124
F 2.312 1.833 -0.170
H 1.712 -1.055 -0.755
H -0.111 1.327 -0.327
C 0.645 -1.126 -0.930
F 2.692 2.237 1.913
C -1.445 0.991 1.311
C -0.129 0.728 0.586
C 0.183 -2.012 -1.996
C 1.740 2.063 1.020
O 0.231 -0.594 -2.187
H -2.003 -0.653 -0.982
C -0.213 -0.748 0.244
H -0.815 -2.431 -1.950
F 1.045 3.190 0.899
H 0.905 -2.574 -2.571
O -1.692 1.862 2.082
H -2.092 -1.887 0.301
O 0.982 1.024 1.416

O=C1OC[C@@H]([C@@H]2CO2)[C@@H]1c1ccccc1, C12H12O3

Frequencies (harmonic, cm-1): 38, 46, 78, 83, 131, 177, 188, 249, 257, 305, 410, 430, 456, 496, 545, 608, 609, 628, 670, 710, 717, 763, 808, 857, 861, 890, 915, 936, 948, 973, 988, 1007, 1020, 1041, 1052, 1081, 1087, 1099, 1119, 1157, 1167, 1174, 1177, 1183, 1202, 1216, 1234, 1261, 1290, 1302, 1323, 1348, 1365, 1387, 1425, 1450, 1490, 1530, 1536, 1540, 1635, 1656, 1852, 3038, 3053, 3060, 3118, 3127, 3134, 3168, 3170, 3188, 3198, 3210, 3224
Zero-point energy: 137.0 kcal/mol
Entropy at 298.15 K (vibrations below 60 cm^-1 counted as 60): 466.4 J/(mol K)
Rotational constants (GHz): 0.873, 0.511, 0.379

27
C12H12O3
C -3.006 -0.034 1.072
H 1.478 1.151 -0.535
C 0.663 -0.652 0.314
H -3.944 -0.565 0.993
C 1.504 0.077 -0.734
C 1.659 -0.843 1.457
C -1.827 -0.651 0.666
H -0.515 -0.282 -3.622
C 1.137 -0.155 -2.172
C -0.608 0.015 0.759
H 3.076 -1.404 -0.946
C 2.902 -0.461 -0.426
H 1.773 0.356 -2.889
H -3.890 1.739 1.898
H 0.442 -1.656 -0.062
H -1.726 2.925 2.101
H -0.991 -0.642 -1.884
O 2.924 -0.701 0.987
H 3.702 0.237 -0.656
H 0.357 1.829 1.395
C -0.203 -0.528 -2.616
C -2.976 1.258 1.581
O 0.845 -1.504 -2.536
H -1.853 -1.661 0.278
O 1.424 -1.081 2.602
C -1.760 1.925 1.692
C -0.585 1.307 1.285

O=C1OC[C@@H]([C@@H]2CO2)[C@H]1c1ccccc1, C12H12O3

Frequencies (harmonic, cm-1): 38, 51, 73, 97, 159, 174, 213, 281, 287, 297, 378, 410, 472, 498, 546, 596, 627, 656, 709, 725, 762, 766, 788, 855, 860, 876, 909, 924, 939, 972, 988, 1003, 1008, 1020, 1048, 1053, 1095, 1105, 1115, 1124, 1167, 1174, 1179, 1189, 1205, 1218, 1232, 1248, 1284, 1304, 1321, 1349, 1372, 1392, 1397, 1448, 1488, 1535, 1536, 1542, 1633, 1655, 1847, 3028, 3067, 3082, 3117, 3145, 3147, 3168, 3185, 3195, 3204, 3211, 3213
Zero-point energy: 137.2 kcal/mol
Entropy at 298.15 K (vibrations below 60 cm^-1 counted as 60): 461.5 J/(mol K)
Rotational constants (GHz): 0.993, 0.477, 0.409

27
C12H12O3
C 0.960 1.528 -0.230
O -2.908 0.032 -0.471
C -0.215 -1.516 2.526
C 0.292 2.650 0.428
C -0.556 -0.317 -1.072
C 0.676 -2.573 2.374
H -0.583 -1.255 3.508
C 1.131 -2.911 1.105
C 0.700 -2.188 -0.002
C -0.185 -1.121 0.143
C 0.399 0.831 -1.446
H -0.539 1.414 -3.319
H 1.620 0.919 0.376
H -0.267 2.773 -2.207
O -1.839 1.541 -1.724
C -0.521 1.719 -2.273
H 0.477 2.827 1.480
H -1.353 0.012 1.546
H 1.817 -3.736 0.975
H -0.648 3.020 0.041
H 1.234 0.473 -2.049
C -0.645 -0.794 1.418
O 1.425 2.863 -0.426
C -1.906 0.389 -1.016
H 1.054 -2.457 -0.990
H 1.005 -3.134 3.237
H -0.624 -0.991 -1.932